Proton affinity by substituent (computed, gas phase, 298.15 K, machine-learned potential, ±0.5 kcal/mol)

| substituent | molecule | product | proton affinity (kcal/mol) |
| --- | --- | --- | --- |
| mercapto | NC(=O)CNC(=O)OCS | NC(=O)CNC(=[OH+])OCS | 216.9 |
| isopropyl | CC(C)COC(=O)NCC(N)=O | CC(C)COC(=[OH+])NCC(N)=O | 220.2 |
| benzyl | NC(=O)CNC(=O)OCCc1ccccc1 | NC(=O)CNC(=[OH+])OCCc1ccccc1 | 222.7 |
| methylthio | CSCOC(=O)NCC(N)=O | CSCOC(=[OH+])NCC(N)=O | 217.6 |
| carbamoyl | NC(=O)CNC(=O)OCC(N)=O | NC(=O)CNC(=[OH+])OCC(N)=O | 219.4 |
| hydroxymethyl | NC(=O)CNC(=O)OCCO | NC(=O)CNC(=[OH+])OCCO | 219.9 |
| vinyl | C=CCOC(=O)NCC(N)=O | C=CCOC(=[OH+])NCC(N)=O | 220.1 |
| methyl | CCOC(=O)NCC(N)=O | CCOC(=[OH+])NCC(N)=O | 219.8 |
| H | COC(=O)NCC(N)=O | COC(=[OH+])NCC(N)=O | 218.4 |
| methoxycarbonyl | COC(=O)COC(=O)NCC(N)=O | COC(=O)COC(=[OH+])NCC(N)=O | 220.3 |
| amino | NCOC(=O)NCC(N)=O | NCOC(=[OH+])NCC(N)=O | 221.4 |
| cyclopropyl | NC(=O)CNC(=O)OCC1CC1 | NC(=O)CNC(=[OH+])OCC1CC1 | 220.5 |
| acetoxy | CC(=O)OCOC(=O)NCC(N)=O | CC(=O)OCOC(=[OH+])NCC(N)=O | 216.5 |
| ethyl | CCCOC(=O)NCC(N)=O | CCCOC(=[OH+])NCC(N)=O | 220.0 |
| tert-butyl | CC(C)(C)COC(=O)NCC(N)=O | CC(C)(C)COC(=[OH+])NCC(N)=O | 220.6 |
| phenyl | NC(=O)CNC(=O)OCc1ccccc1 | NC(=O)CNC(=[OH+])OCc1ccccc1 | 220.4 |
| hydroxy | NC(=O)CNC(=O)OCO | NC(=O)CNC(=[OH+])OCO | 209.6 |
| acetyl | CC(=O)COC(=O)NCC(N)=O | CC(=O)COC(=[OH+])NCC(N)=O | 218.6 |
| ethynyl | C#CCOC(=O)NCC(N)=O | C#CCOC(=[OH+])NCC(N)=O | 217.9 |
| carboxy | NC(=O)CNC(=O)OCC(=O)O | NC(=O)CNC(=[OH+])OCC(=O)O | 212.9 |
| methoxy | COCOC(=O)NCC(N)=O | COCOC(=[OH+])NCC(N)=O | 218.8 |